## Reaction thermochemistry, calculated (gas phase, 298.15 K, ±3 kJ/mol)

{"reaction": "C=CCCC + [N-]=[N+]=NC=O = C=CCCC(=O)N=[N+]=[N-] + C", "type": "reverse of the exchange of groups with methane", "heat_of_reaction_kj_per_mol": -44, "gibbs_energy_of_reaction_kj_per_mol": -35}
{"reaction": "NCNC(=O)C(Cl)c1ccccc1 + Cl = NCNC(=O)Cc1ccccc1 + ClCl", "type": "reverse of the chlorination of a saturated carbon", "heat_of_reaction_kj_per_mol": 112, "gibbs_energy_of_reaction_kj_per_mol": 109}
{"reaction": "O=C(Cc1ccccc1)C([SiH3])Cl + Cl = O=C(C[SiH3])Cc1ccccc1 + ClCl", "type": "reverse of the chlorination of a saturated carbon", "heat_of_reaction_kj_per_mol": 106, "gibbs_energy_of_reaction_kj_per_mol": 102}
{"reaction": "CCc1cccc2c([N+](=O)[O-])c(C(=O)OC)[nH]c12 + O = CCc1cccc2cc(C(=O)OC)[nH]c12 + O[N+](=O)[O-]", "type": "reverse of the nitration of the aromatic ring with nitric acid", "heat_of_reaction_kj_per_mol": 99, "gibbs_energy_of_reaction_kj_per_mol": 92}
{"reaction": "O=[N+]([O-])c1cc(Br)cc2[nH]cc(C(F)(F)F)c12 + O = FC(F)(F)c1c[nH]c2cc(Br)ccc12 + O[N+](=O)[O-]", "type": "reverse of the nitration of the aromatic ring with nitric acid", "heat_of_reaction_kj_per_mol": 97, "gibbs_energy_of_reaction_kj_per_mol": 88}
{"reaction": "CO + O=C(O)c1cccc2ccc(S)cc12 = COC(=O)c1cccc2ccc(S)cc12 + O", "type": "reverse of the hydrolysis of the C(=O)-O bond", "heat_of_reaction_kj_per_mol": -20, "gibbs_energy_of_reaction_kj_per_mol": -15}